## Conformers (computed, gas phase, atoms numbered as in the SMILES, hydrogens last, from a machine-learned potential, ±0.004 eV)

### C#CC[C@H]1C(=O)N[C@H]1Br

conformer: shape | ΔE (eV)
1: C2-C3-C4-C5 -177° | 0.000
2: C2-C3-C4-C5 79° | 0.056
3: C2-C3-C4-C5 -35° | 0.090

### C#CC[C@H]1C(=O)N[C@@H]1C#CC

1: C2-C3-C4-C5 -54° | 0.000
2: C2-C3-C4-C5 -53° | 0.000
3: C2-C3-C4-C5 -169° | 0.005
4: C2-C3-C4-C5 -169° | 0.005
5: C2-C3-C4-C5 77° | 0.084

### C#CC[C@H]1C(=O)N[C@@H]1C(F)F

1: C2-C3-C4-C5 -54°; N7-C8-C9-F10 70° | 0.000
2: C2-C3-C4-C5 -167°; N7-C8-C9-F10 -52° | 0.016
3: C2-C3-C4-C5 -169°; N7-C8-C9-F10 67° | 0.024
4: C2-C3-C4-C5 -54°; N7-C8-C9-F10 -175° | 0.046

### C#CC[C@H]1C(=O)N[C@H]1CC(C)=O

1: C2-C3-C4-C5 -172°; N7-C8-C9-C10 -66°; C8-C9-C10-C11 -172° | 0.000
2: C2-C3-C4-C5 -172°; N7-C8-C9-C10 -66°; C8-C9-C10-C11 -178° | 0.000
3: C2-C3-C4-C5 -40°; N7-C8-C9-C10 -66°; C8-C9-C10-C11 -178° | 0.069
4: C2-C3-C4-C5 -47°; N7-C8-C9-C10 170°; C8-C9-C10-C11 -172° | 0.086
5: C2-C3-C4-C5 -44°; N7-C8-C9-C10 173°; C8-C9-C10-C11 180° | 0.087